Heats of reaction, computed (gas phase, 298.15 K, ±2 to 5 kJ/mol)

reaction	type	heat of reaction (kJ/mol)	Gibbs energy of reaction (kJ/mol)
CC(C)CC=NCC(F)(F)F + chlorine (ClCl) → CC(CCl)CC=NCC(F)(F)F + hydrogen chloride (Cl)	chlorination of a saturated carbon	-120.1	-116.4
CC(C)CC=NCC(F)(F)F + chlorine (ClCl) → CC(C)(Cl)CC=NCC(F)(F)F + hydrogen chloride (Cl)	chlorination of a saturated carbon	-139.2	-134.2
CC(C)CC=NCC(F)(F)F + methane (C) → C=NCC(F)(F)F + CCC(C)C	exchange of groups with methane	40.5	30.5
CC(C)CC=NCC(F)(F)F + hydrogen ([H][H]) → CC(C)CCNCC(F)(F)F	hydrogenation of the C=N bond	-82.6	-45.3
CC(C=O)[Si](C)(C)C + methane (C) → ethane (CC) + C[Si](C)(C)CC=O	exchange of groups with methane	8.6	4.2
CC(C=O)[Si](C)(C)C + hydrogen ([H][H]) → CC(CO)[Si](C)(C)C	hydrogenation of the C=O bond	-55.5	-17.8
CC(C=O)[Si](C)(C)C + chlorine (ClCl) → CC(C=O)[Si](C)(C)CCl + hydrogen chloride (Cl)	chlorination of a saturated carbon	-106.5	-104.5
CC(C=O)[Si](C)(C)C + hydrogen peroxide (OO) → CC(C(=O)O)[Si](C)(C)C + water (O)	oxidation of the C(=O)-H group with hydrogen peroxide	-370.6	-364.0
CC(C=O)[Si](C)(C)C + chlorine (ClCl) → CC(Cl)(C=O)[Si](C)(C)C + hydrogen chloride (Cl)	chlorination of a saturated carbon	-125.1	-121.6
CC(C=O)[Si](C)(C)C + methylamine (CN) → CN=CC(C)[Si](C)(C)C + water (O)	imine formation with methylamine	-14.8	-8.7
CC(C=O)[Si](C)(C)C + hydrogen cyanide (C#N) → CC(C(O)C#N)[Si](C)(C)C	addition of hydrogen cyanide to the carbonyl group	-44.6	4.3
CC(C=O)[Si](C)(C)C + hydroxylamine (NO) → CC(C=NO)[Si](C)(C)C + water (O)	oxime formation	-49.2	-41.2
C=CCOC=CCN + chlorine (ClCl) → C=CCOC=CC(N)Cl + hydrogen chloride (Cl)	chlorination of a saturated carbon	-144.6	-140.1
C=CCOC=CCN + hydrogen bromide (Br) → C=CCOCC(Br)CN	addition of hydrogen bromide to the C=C bond	-63.4	-18.9
C=CCOC=CCN + water (O) → NCC=COCCCO	addition of water to the C=C bond	-39.2	6.4
C=CCOC=CCN + hydrogen chloride (Cl) → C=CCOC(Cl)CCN	addition of hydrogen chloride to the C=C bond	-71.7	-27.3
C=CCOC=CCN + hydrogen ([H][H]) → C=CCOCCCN	hydrogenation of the C=C bond	-107.7	-70.6
C=CCOC=CCN + chlorine (ClCl) → C=CC(Cl)OC=CCN + hydrogen chloride (Cl)	chlorination of a saturated carbon	-130.0	-126.1
C=CCOC=CCN + hydrogen chloride (Cl) → C=CCOCC(Cl)CN	addition of hydrogen chloride to the C=C bond	-55.1	-11.0
C=CCOC=CCN + methane (C) → ethylene (C=C) + CCOC=CCN	exchange of groups with methane	13.6	10.5
CC(=O)Nc1nccc(C(C)=O)n1 + chlorine (ClCl) → CC(=O)c1ccnc(NC(=O)CCl)n1 + hydrogen chloride (Cl)	chlorination of a saturated carbon	-101.3	-96.2
CC(=O)Nc1nccc(C(C)=O)n1 + nitric acid (O[N+](=O)[O-]) → CC(=O)Nc1ncc([N+](=O)[O-])c(C(C)=O)n1 + water (O)	nitration of the aromatic ring with nitric acid	-86.7	-80.7
CC(=O)Nc1nccc(C(C)=O)n1 + methanol (CO) → COC(C)(O)c1ccnc(NC(C)=O)n1	addition of methanol to the carbonyl group	-41.3	15.6
CC(=O)Nc1nccc(C(C)=O)n1 + chlorine (ClCl) → CC(=O)Nc1ncc(Cl)c(C(C)=O)n1 + hydrogen chloride (Cl)	chlorination of the aromatic ring	-93.3	-90.8
CC(=O)Nc1nccc(C(C)=O)n1 + hydrogen cyanide (C#N) → CC(=O)Nc1nccc(C(C)(O)C#N)n1	addition of hydrogen cyanide to the carbonyl group	-41.1	8.2
CC(=O)Nc1nccc(C(C)=O)n1 + nitric acid (O[N+](=O)[O-]) → CC(=O)Nc1nc(C(C)=O)cc([N+](=O)[O-])n1 + water (O)	nitration of the aromatic ring with nitric acid	-108.2	-102.7
CC(=O)Nc1nccc(C(C)=O)n1 + chlorine (ClCl) → CC(=O)Nc1nc(Cl)cc(C(C)=O)n1 + hydrogen chloride (Cl)	chlorination of the aromatic ring	-126.8	-124.7
CC(=O)Nc1nccc(C(C)=O)n1 + hydroxylamine (NO) → CC(=O)Nc1nccc(C(C)=NO)n1 + water (O)	oxime formation	-52.1	-45.6
CS(=O)C=CC=O + hydrogen peroxide (OO) → CS(=O)C=CC(=O)O + water (O)	oxidation of the C(=O)-H group with hydrogen peroxide	-366.7	-360.8
CS(=O)C=CC=O + methane (C) → formaldehyde (C=O) + CC=CS(C)=O	exchange of groups with methane	40.7	35.5
CS(=O)C=CC=O + hydrogen bromide (Br) → CS(=O)CC(Br)C=O	addition of hydrogen bromide to the C=C bond	-63.3	-18.9
CS(=O)C=CC=O + bromine (BrBr) → CS(=O)C(Br)C(Br)C=O	addition of bromine to the C=C bond	-97.3	-49.6
CS(=O)C=CC=O + 1,3-butadiene (C=CC=C) → CS(=O)C1CC=CCC1C=O	Diels-Alder reaction with 1,3-butadiene	-163.0	-101.8
CS(=O)C=CC=O + hydrogen cyanide (C#N) → CS(=O)C=CC(O)C#N	addition of hydrogen cyanide to the carbonyl group	-45.0	5.2
CS(=O)C=CC=O + hydrogen chloride (Cl) → CS(=O)C(Cl)CC=O	addition of hydrogen chloride to the C=C bond	-49.4	-3.9
CS(=O)C=CC=O + methane (C) → C=CS(C)=O + acetaldehyde (CC=O)	exchange of groups with methane	18.8	10.8
COC(=O)c1cccc(CCN)c1 + chlorine (ClCl) → COC(=O)c1cccc(CC(N)Cl)c1 + hydrogen chloride (Cl)	chlorination of a saturated carbon	-150.1	-145.7
COC(=O)c1cccc(CCN)c1 + chlorine (ClCl) → COC(=O)c1cccc(CCN)c1Cl + hydrogen chloride (Cl)	chlorination of the aromatic ring	-100.4	-98.0
COC(=O)c1cccc(CCN)c1 + water (O) → methanol (CO) + NCCc1cccc(C(=O)O)c1	hydrolysis of the C(=O)-O bond	20.5	15.1
COC(=O)c1cccc(CCN)c1 + chlorine (ClCl) → COC(=O)c1ccc(Cl)c(CCN)c1 + hydrogen chloride (Cl)	chlorination of the aromatic ring	-123.8	-121.3
COC(=O)c1cccc(CCN)c1 + chlorine (ClCl) → NCCc1cccc(C(=O)OCCl)c1 + hydrogen chloride (Cl)	chlorination of a saturated carbon	-117.4	-114.0
COC(=O)c1cccc(CCN)c1 + methane (C) → CCc1cccc(C(=O)OC)c1 + methylamine (CN)	exchange of groups with methane	22.8	13.0
COC(=O)c1cccc(CCN)c1 + methane (C) → ethylamine (CCN) + COC(=O)c1cccc(C)c1	exchange of groups with methane	15.2	2.7
COC(=O)c1cccc(CCN)c1 + nitric acid (O[N+](=O)[O-]) → COC(=O)c1cc(CCN)ccc1[N+](=O)[O-] + water (O)	nitration of the aromatic ring with nitric acid	-100.4	-94.7
C#CC1CCCCC1OC(C)=O + chlorine (ClCl) → C#CC1CCCCC1OC(=O)CCl + hydrogen chloride (Cl)	chlorination of a saturated carbon	-96.9	-94.3
C#CC1CCCCC1OC(C)=O + hydrogen ([H][H]) → C=CC1CCCCC1OC(C)=O	hydrogenation of the C#C bond to C=C	-170.3	-134.0
C#CC1CCCCC1OC(C)=O + methane (C) → acetylene (C#C) + CC(=O)OC1CCCCC1C	exchange of groups with methane	25.0	24.1
C#CC1CCCCC1OC(C)=O + methane (C) → C#CC1CCCCC1OC=O + ethane (CC)	exchange of groups with methane	42.3	41.4
C#CC1CCCCC1OC(C)=O + water (O) → C#CC1CCCCC1O + acetic acid (CC(=O)O)	hydrolysis of the C(=O)-O bond	9.6	3.5
C#CC1CCCCC1OC(C)=O + chlorine (ClCl) → C#CC1CC(Cl)CCC1OC(C)=O + hydrogen chloride (Cl)	chlorination of a saturated carbon	-131.2	-128.7
CN(C)c1nc2ccc(C(C)(C)C)cc2[nH]1 + nitric acid (O[N+](=O)[O-]) → CN(C)c1nc2c([N+](=O)[O-])cc(C(C)(C)C)cc2[nH]1 + water (O)	nitration of the aromatic ring with nitric acid	-118.8	-113.4
CN(C)c1nc2ccc(C(C)(C)C)cc2[nH]1 + chlorine (ClCl) → CN(CCl)c1nc2ccc(C(C)(C)C)cc2[nH]1 + hydrogen chloride (Cl)	chlorination of a saturated carbon	-135.6	-131.7
CN(C)c1nc2ccc(C(C)(C)C)cc2[nH]1 + chlorine (ClCl) → CN(C)c1nc2cc(Cl)c(C(C)(C)C)cc2[nH]1 + hydrogen chloride (Cl)	chlorination of the aromatic ring	-107.3	-104.1
CN(C)c1nc2ccc(C(C)(C)C)cc2[nH]1 + methane (C) → isobutane (CC(C)C) + Cc1ccc2nc(N(C)C)[nH]c2c1	exchange of groups with methane	13.2	0.4
CN(C)c1nc2ccc(C(C)(C)C)cc2[nH]1 + chlorine (ClCl) → CN(C)c1nc2c(Cl)cc(C(C)(C)C)cc2[nH]1 + hydrogen chloride (Cl)	chlorination of the aromatic ring	-122.4	-120.2
CN(C)c1nc2ccc(C(C)(C)C)cc2[nH]1 + chlorine (ClCl) → CN(C)c1nc2ccc(C(C)(C)CCl)cc2[nH]1 + hydrogen chloride (Cl)	chlorination of a saturated carbon	-121.7	-118.6
CN(C)c1nc2ccc(C(C)(C)C)cc2[nH]1 + nitric acid (O[N+](=O)[O-]) → CN(C)c1nc2cc([N+](=O)[O-])c(C(C)(C)C)cc2[nH]1 + water (O)	nitration of the aromatic ring with nitric acid	-102.8	-96.4
C=CC(OCC=CSC)S(C)=O + hydrogen bromide (Br) → CSC=CCOC(CCBr)S(C)=O	addition of hydrogen bromide to the C=C bond	-67.6	-23.2
C=CC(OCC=CSC)S(C)=O + water (O) → CSC=CCOC(CCO)S(C)=O	addition of water to the C=C bond	-35.9	10.9
C=CC(OCC=CSC)S(C)=O + hydrogen bromide (Br) → CSC=CCOC(C(C)Br)S(C)=O	addition of hydrogen bromide to the C=C bond	-81.1	-31.5
C=CC(OCC=CSC)S(C)=O + methane (C) → propene (C=CC) + CSC=CCOCS(C)=O	exchange of groups with methane	28.9	17.2
C=CC(OCC=CSC)S(C)=O + bromine (BrBr) → CSC=CCOC(C(Br)CBr)S(C)=O	addition of bromine to the C=C bond	-116.3	-62.5
C=CC(OCC=CSC)S(C)=O + hydrogen chloride (Cl) → C=CC(OCC(Cl)CSC)S(C)=O	addition of hydrogen chloride to the C=C bond	-67.1	-19.6
C=CC(OCC=CSC)S(C)=O + chlorine (ClCl) → C=CC(OCC=CSCCl)S(C)=O + hydrogen chloride (Cl)	chlorination of a saturated carbon	-108.9	-105.7
C=CC(OCC=CSC)S(C)=O + hydrogen ([H][H]) → C=CC(OCCCSC)S(C)=O	hydrogenation of the C=C bond	-120.7	-83.4
O=C(Nc1cnc2c(n1)OCSC2)NC1CCCCO1 + water (O) → Nc1cnc2c(n1)OCSC2 + O=C(O)NC1CCCCO1	hydrolysis of the C(=O)-N bond	6.4	-6.8
O=C(Nc1cnc2c(n1)OCSC2)NC1CCCCO1 + chlorine (ClCl) → O=C(Nc1nc2c(nc1Cl)CSCO2)NC1CCCCO1 + hydrogen chloride (Cl)	chlorination of the aromatic ring	-131.6	-129.5
O=C(Nc1cnc2c(n1)OCSC2)NC1CCCCO1 + nitric acid (O[N+](=O)[O-]) → O=C(Nc1nc2c(nc1[N+](=O)[O-])CSCO2)NC1CCCCO1 + water (O)	nitration of the aromatic ring with nitric acid	-106.2	-99.2
O=C(Nc1cnc2c(n1)OCSC2)NC1CCCCO1 + hydrogen peroxide (OO) → O=C(Nc1cnc2c(n1)OCS(=O)C2)NC1CCCCO1 + water (O)	oxidation of the sulfur atom with hydrogen peroxide	-200.1	-194.3
O=C(Nc1cnc2c(n1)OCSC2)NC1CCCCO1 + water (O) → NC1CCCCO1 + O=C(O)Nc1cnc2c(n1)OCSC2	hydrolysis of the C(=O)-N bond	11.1	1.1
O=C(Nc1cnc2c(n1)OCSC2)NC1CCCCO1 + chlorine (ClCl) → O=C(Nc1cnc2c(n1)OCSC2)NC1CC(Cl)CCO1 + hydrogen chloride (Cl)	chlorination of a saturated carbon	-120.2	-117.1
C#CC1CCCC(N[N+](=O)[O-])C1 + chlorine (ClCl) → C#CC1CC(N[N+](=O)[O-])CCC1Cl + hydrogen chloride (Cl)	chlorination of a saturated carbon	-125.0	-121.7
C#CC1CCCC(N[N+](=O)[O-])C1 + chlorine (ClCl) → C#CC1CC(Cl)CC(N[N+](=O)[O-])C1 + hydrogen chloride (Cl)	chlorination of a saturated carbon	-127.4	-124.5
C#CC1CCCC(N[N+](=O)[O-])C1 + methane (C) → acetylene (C#C) + CC1CCCC(N[N+](=O)[O-])C1	exchange of groups with methane	24.8	25.2
C#CC1CCCC(N[N+](=O)[O-])C1 + hydrogen ([H][H]) → C=CC1CCCC(N[N+](=O)[O-])C1	hydrogenation of the C#C bond to C=C	-169.4	-133.0